Guests in C80 (isomer 4) (errors not measured), computed

guest	energy of entering the empty cage (kJ/mol)
Ar	-37
Br2	-76
C2H2	-63
CH4	-46
CO	-47
CO2	-62
Cl2	-79
H2	-19
H2O	-45
H2S	-64
HCN	-63
HCl	-59
HF	-34
He	-6
N2	-44
NH3	-50
Ne	-11
SO2	-90